Conformers, calculated (gas phase, atoms numbered as in the SMILES, hydrogens last, machine-learned potential, ±0.1 kcal/mol)

**COC(=O)[C@H]1c2nnoc2CNCC[C@H]1[Si](C)(C)C**

conformer,shape,relative energy (kcal/mol)
1,C1-O2-C3-O4 2°; O2-C3-C5-C6 24°; C14-C15-Si16-C17 151°,0.00
2,C1-O2-C3-O4 -2°; O2-C3-C5-C6 -164°; C14-C15-Si16-C17 30°,1.26
3,C1-O2-C3-O4 -1°; O2-C3-C5-C6 151°; C14-C15-Si16-C17 -80°,2.33

**COC(=O)[C@H]1c2oncc2[C@H]1C(C)C**

conformer,shape,relative energy (kcal/mol)
1,C1-O2-C3-O4 1°; O2-C3-C5-C6 -14°; C10-C11-C12-C13 -59°,0.00
2,C1-O2-C3-O4 -1°; O2-C3-C5-C6 153°; C10-C11-C12-C13 175°,0.09
3,C1-O2-C3-O4 1°; O2-C3-C5-C6 18°; C10-C11-C12-C13 39°,0.76
4,C1-O2-C3-O4 -1°; O2-C3-C5-C6 -166°; C10-C11-C12-C13 -81°,1.40